Calculated geometry and vibrations of C=C[C@@H](O/C=C/[S@](C)=O)C(C)(C)C, C10H18O2S (isolated molecules, Å, at the energy minimum):

Vibrational wavenumbers, cm⁻¹: 34, 44, 58, 74, 97, 109, 180, 205, 218, 230, 236, 256, 271, 276, 310, 321, 334, 359, 387, 406, 416, 435, 466, 556, 579, 661, 701, 782, 810, 878, 904, 951, 954, 954, 956, 966, 975, 978, 990, 997, 1025, 1050, 1070, 1106, 1171, 1212, 1240, 1246, 1269, 1297, 1313, 1331, 1342, 1358, 1373, 1403, 1404, 1431, 1454, 1463, 1472, 1486, 1495, 1496, 1512, 1512, 1529, 1660, 1692, 3021, 3030, 3033, 3037, 3042, 3102, 3106, 3109, 3122, 3123, 3132, 3139, 3149, 3156, 3167, 3184, 3209, 3235
Zero-point energy: 692.8 kJ/mol
Entropy at 298.15 K (vibrations below 60 cm^-1 counted as 60): 530.6 J/(mol K)
Rotational constants (GHz): 1.353, 0.321, 0.294

31
C=C[C@@H](O/C=C/[S@](C)=O)C(C)(C)C
H 1.1523 2.8696 0.4167
H 2.5590 -0.6207 -1.6854
C -1.5854 1.2960 -1.2267
H 2.2723 0.9822 1.7114
H 2.9402 -0.4022 0.8409
O -2.6539 -2.1142 3.3560
C 1.6076 2.4833 -0.4972
H 1.8647 0.7427 -2.5764
C -0.5357 0.4800 -1.2845
H -1.7969 1.8780 -0.3380
H 3.4448 0.9007 -1.8165
H 0.0373 0.7128 0.7609
H 3.6722 1.1950 0.6577
O 0.7052 -1.0975 0.0219
H -0.3442 -0.1027 -2.1779
H -4.6176 -3.0710 1.5097
H -1.8128 -0.4300 1.0784
H 0.0980 -2.8513 0.7696
H 0.9713 2.7567 -1.3375
C -1.4119 -1.4312 1.1369
C 2.4528 0.4632 -1.7022
H 2.5714 2.9762 -0.6244
H -4.1821 -1.3828 1.1389
C -0.2237 -1.8232 0.6599
S -2.3555 -2.6366 2.0015
C 1.8141 0.9730 -0.4123
C 0.4490 0.3047 -0.1684
C 2.7279 0.6624 0.7726
H -3.6947 -2.7024 0.0219
C -3.8704 -2.4226 1.0585
H -2.2556 1.4121 -2.0658